Computed conformers (isolated molecules, atoms numbered as in the SMILES, hydrogens last, ±0.1 kcal/mol)

O=[N+]([O-])/N=C/C=C/[C@H]1CO1

conformer	shape	energy above the lowest (kcal/mol)
1	O1-N2-N4-C5 176°; N4-C5-C6-C7 180°; C6-C7-C8-C9 149°	0.00
2	O1-N2-N4-C5 29°; N4-C5-C6-C7 -179°; C6-C7-C8-C9 -67°	0.26
3	O1-N2-N4-C5 156°; N4-C5-C6-C7 -2°; C6-C7-C8-C9 -68°	2.48
4	O1-N2-N4-C5 148°; N4-C5-C6-C7 13°; C6-C7-C8-C9 150°	2.57

O=[N+]([O-])/N=C/C=C\[C@H]1CO1

conformer	shape	energy above the lowest (kcal/mol)
1	O1-N2-N4-C5 -18°; N4-C5-C6-C7 -178°; C6-C7-C8-C9 148°	0.00
2	O1-N2-N4-C5 49°; N4-C5-C6-C7 179°; C6-C7-C8-C9 -70°	0.17
3	O1-N2-N4-C5 -77°; N4-C5-C6-C7 178°; C6-C7-C8-C9 -74°	0.47
4	O1-N2-N4-C5 32°; N4-C5-C6-C7 -18°; C6-C7-C8-C9 137°	1.24
5	O1-N2-N4-C5 -152°; N4-C5-C6-C7 -49°; C6-C7-C8-C9 -101°	5.64